## Computed conformers (gas phase, atoms numbered as in the SMILES, hydrogens last, from a machine-learned potential, ±0.4 kJ/mol)

### CO[C@]1(CS[C@@H]2CCCCN2)CCN[C@H](CC(C)=O)C1

conformer	shape	relative energy (kJ/mol)
1	C1-O2-C3-C4 -59°; O2-C3-C4-S5 -168°; C3-C4-S5-C6 -143°; C4-S5-C6-C7 -174°; N14-C15-C16-C17 61°; O2 on C3 axial; C4 on C3 equatorial; C16 on C15 axial; S5 on C6 equatorial	0.0
2	C1-O2-C3-C4 95°; O2-C3-C4-S5 -64°; C3-C4-S5-C6 93°; C4-S5-C6-C7 -170°; N14-C15-C16-C17 47°; O2 on C3 axial; C4 on C3 equatorial; C16 on C15 axial; S5 on C6 equatorial	7.0
3	C1-O2-C3-C4 -50°; O2-C3-C4-S5 -51°; C3-C4-S5-C6 -156°; C4-S5-C6-C7 -169°; N14-C15-C16-C17 170°	11.0
4	C1-O2-C3-C4 66°; O2-C3-C4-S5 173°; C3-C4-S5-C6 129°; C4-S5-C6-C7 64°; N14-C15-C16-C17 -59°; hydrogen bond N14-H···O19 2.28 Å	14.3
5	C1-O2-C3-C4 172°; O2-C3-C4-S5 -80°; C3-C4-S5-C6 79°; C4-S5-C6-C7 49°; N14-C15-C16-C17 169°; hydrogen bond N11-H···O2 2.08 Å	21.2

### CO[C@]1(CS[C@@H]2CCCCN2)CCN[C@@H](CC(C)=O)C1

conformer	shape	relative energy (kJ/mol)
1	C1-O2-C3-C4 66°; O2-C3-C4-S5 71°; C3-C4-S5-C6 -94°; C4-S5-C6-C7 84°; N14-C15-C16-C17 -85°; O2 on C3 axial; C4 on C3 equatorial; C16 on C15 equatorial; S5 on C6 equatorial	0.0
2	C1-O2-C3-C4 92°; O2-C3-C4-S5 -64°; C3-C4-S5-C6 93°; C4-S5-C6-C7 -169°; N14-C15-C16-C17 -67°; hydrogen bond N14-H···O19 2.24 Å	8.2
3	C1-O2-C3-C4 53°; O2-C3-C4-S5 54°; C3-C4-S5-C6 -161°; C4-S5-C6-C7 -174°; N14-C15-C16-C17 -172°	9.6
4	C1-O2-C3-C4 -61°; O2-C3-C4-S5 80°; C3-C4-S5-C6 137°; C4-S5-C6-C7 65°; N14-C15-C16-C17 -66°; hydrogen bond N14-H···O19 2.27 Å	10.8
5	C1-O2-C3-C4 -61°; O2-C3-C4-S5 -48°; C3-C4-S5-C6 -175°; C4-S5-C6-C7 -161°; N14-C15-C16-C17 -173°	14.5

### CO[C@]1(Cc2cc[nH]n2)CCCC[C@H](C(C)=O)[C@H]1NC(C)=O

conformer	shape	relative energy (kJ/mol)
1	C1-O2-C3-C4 52°; O2-C3-C4-C5 63°; C3-C4-C5-C6 -47°; C13-C14-C15-C16 -67°; C14-C18-N19-C20 -110°	0.0
2	C1-O2-C3-C4 171°; O2-C3-C4-C5 70°; C3-C4-C5-C6 -66°; C13-C14-C15-C16 -61°; C14-C18-N19-C20 -120°	2.3
3	C1-O2-C3-C4 60°; O2-C3-C4-C5 62°; C3-C4-C5-C6 -79°; C13-C14-C15-C16 169°; C14-C18-N19-C20 51°; hydrogen bond N19-H···N9 2.09 Å	5.4
4	C1-O2-C3-C4 -27°; O2-C3-C4-C5 174°; C3-C4-C5-C6 89°; C13-C14-C15-C16 -57°; C14-C18-N19-C20 -128°; hydrogen bond N19-H···N9 2.13 Å	7.5

### CO[C@]1(Cc2cc[nH]n2)CCCC[C@@H](C(C)=O)[C@H]1NC(C)=O

conformer	shape	relative energy (kJ/mol)
1	C1-O2-C3-C4 69°; O2-C3-C4-C5 66°; C3-C4-C5-C6 -59°; C13-C14-C15-C16 -175°; C14-C18-N19-C20 -98°	0.0
2	C1-O2-C3-C4 65°; O2-C3-C4-C5 65°; C3-C4-C5-C6 -58°; C13-C14-C15-C16 -160°; C14-C18-N19-C20 -97°	3.3
3	C1-O2-C3-C4 -51°; O2-C3-C4-C5 -65°; C3-C4-C5-C6 61°; C13-C14-C15-C16 -169°; C14-C18-N19-C20 -108°	7.4
4	C1-O2-C3-C4 66°; O2-C3-C4-C5 39°; C3-C4-C5-C6 80°; C13-C14-C15-C16 87°; C14-C18-N19-C20 -120°	7.8
5	C1-O2-C3-C4 60°; O2-C3-C4-C5 174°; C3-C4-C5-C6 -102°; C13-C14-C15-C16 -143°; C14-C18-N19-C20 -93°	10.3

### CO[C@]1(Cc2ccccn2)C[C@]23CC[C@H]2[C@@H](C(N)=O)CS[C@@H]3O1

conformer	shape	relative energy (kJ/mol)
1	C1-O2-C3-C4 -62°; O2-C3-C4-C5 -179°; C3-C4-C5-C6 -82°; C15-C16-C17-N18 -84°; C16-C17-N18-H41 9°	0.0
2	C1-O2-C3-C4 -69°; O2-C3-C4-C5 -61°; C3-C4-C5-C6 82°; C15-C16-C17-N18 -86°; C16-C17-N18-H41 -11°	5.8
3	C1-O2-C3-C4 -61°; O2-C3-C4-C5 -67°; C3-C4-C5-C6 89°; C15-C16-C17-N18 99°; C16-C17-N18-H41 -169°	12.3
4	C1-O2-C3-C4 -61°; O2-C3-C4-C5 70°; C3-C4-C5-C6 66°; C15-C16-C17-N18 -65°; C16-C17-N18-H41 6°	17.3
5	C1-O2-C3-C4 -60°; O2-C3-C4-C5 -56°; C3-C4-C5-C6 -86°; C15-C16-C17-N18 -161°; C16-C17-N18-H41 -170°	20.8

### CO[C@]1(Cc2ccccn2)C[C@]23CC[C@@H]2[C@H](C(N)=O)CS[C@@H]3O1

conformer	shape	relative energy (kJ/mol)
1	C1-O2-C3-C4 -63°; O2-C3-C4-C5 -173°; C3-C4-C5-C6 -80°; C15-C16-C17-N18 83°; C16-C17-N18-H41 -171°	0.0
2	C1-O2-C3-C4 -63°; O2-C3-C4-C5 -173°; C3-C4-C5-C6 -80°; C15-C16-C17-N18 84°; C16-C17-N18-H41 -173°	0.1
3	C1-O2-C3-C4 -70°; O2-C3-C4-C5 -63°; C3-C4-C5-C6 81°; C15-C16-C17-N18 86°; C16-C17-N18-H41 -171°	6.0
4	C1-O2-C3-C4 -60°; O2-C3-C4-C5 -172°; C3-C4-C5-C6 -80°; C15-C16-C17-N18 -116°; C16-C17-N18-H41 28°; C11 on C12 axial; C13 on C12 equatorial; C14 on C15 equatorial; C17 on C16 axial; O23 on C22 equatorial	10.3